# Isomers, calculated (isolated molecules, 298.15 K)

## C11H15BO3 (±1 kJ/mol)

{"isomer": "OB(O)[C@@H]1CC[C@H](Oc2ccccc2)C1", "enthalpy_above_the_lowest_of_these_kj_per_mol": 0.0}
{"isomer": "OB(O)[C@@H]1CC[C@@H](Oc2ccccc2)C1", "enthalpy_above_the_lowest_of_these_kj_per_mol": 11.6}

## C8H6FNO3 (±1 kJ/mol)

{"isomer": "O=C1NC(=O)[C@@H](c2ccco2)[C@@H]1F", "enthalpy_above_the_lowest_of_these_kj_per_mol": 0.0}
{"isomer": "O=C1NC(=O)[C@@H](c2ccco2)[C@H]1F", "enthalpy_above_the_lowest_of_these_kj_per_mol": 7.1}

## C9H8N2O2S (±3 kJ/mol)

{"isomer": "O=C(CS)c1[nH]c(O)c2ncccc12", "enthalpy_above_the_lowest_of_these_kj_per_mol": 0.0}
{"isomer": "CSc1cc2cccc([N+](=O)[O-])c2[nH]1", "enthalpy_above_the_lowest_of_these_kj_per_mol": 216.8}
{"isomer": "C#CO/N=C/[C@@]1(O)Cc2ncsc2C1", "enthalpy_above_the_lowest_of_these_kj_per_mol": 424.9}
{"isomer": "C#Cc1cc(NO/C=N\\O)ccc1S", "enthalpy_above_the_lowest_of_these_kj_per_mol": 482.4}

## C8H12BN7O4S (±4 kJ/mol)

{"isomer": "NNc1cnn(Cc2ncc(S(N)(=O)=O)c(B(O)O)n2)c1", "enthalpy_above_the_lowest_of_these_kj_per_mol": 0.0}
{"isomer": "C[C@@H](C[C@H](O)c1ncn[nH]1)O/N=C(/B(O)O)c1nnns1", "enthalpy_above_the_lowest_of_these_kj_per_mol": 84.3}

## C5H11NO (±0.7 kJ/mol)

{"isomer": "CCC/C=N/CO", "enthalpy_above_the_lowest_of_these_kj_per_mol": 0.0}
{"isomer": "CCC/C=N\\CO", "enthalpy_above_the_lowest_of_these_kj_per_mol": 11.1}

## C11H12F2OS (±1 kJ/mol)

{"isomer": "C=C[C@@H](OC/C=C/c1cccs1)C(F)F", "enthalpy_above_the_lowest_of_these_kj_per_mol": 0.0}
{"isomer": "C=C[C@@H](OC/C=C\\c1cccs1)C(F)F", "enthalpy_above_the_lowest_of_these_kj_per_mol": 8.0}